Computed proton affinities (isolated molecules, 298.15 K, from a machine-learned potential, ±2 kJ/mol)

**C=C(C)CC(CO)C1CC1**

{"ion_formed": "C=C(C)CC(C[OH2+])C1CC1", "atom": "O", "proton_affinity_kj_per_mol": 837.0}

**CCC(N)C(=O)NCCl**

{"ion_formed": "CCC([NH3+])C(=O)NCCl", "atom": "N", "proton_affinity_kj_per_mol": 918.6}
{"ion_formed": "CCC(N)C(=[OH+])NCCl", "atom": "O", "proton_affinity_kj_per_mol": 902.4}

**CC(C)c1csc(-c2ccccc2)n1**

{"ion_formed": "CC(C)c1csc(-c2ccccc2)[nH+]1", "atom": "N", "proton_affinity_kj_per_mol": 951.5}